**Heats of reaction (computed, gas phase, 298.15 K, ±0.6 kcal/mol)**

{"reaction": "CC1(F)CCCCN1 + ClCl (chlorine) -> CC1(F)CCCC(Cl)N1 + Cl (hydrogen chloride)", "type": "chlorination of a saturated carbon", "heat_of_reaction_kcal_per_mol": -33.0}
{"reaction": "CC1(F)CCNC1 + ClCl (chlorine) -> FC1(CCl)CCNC1 + Cl (hydrogen chloride)", "type": "chlorination of a saturated carbon", "heat_of_reaction_kcal_per_mol": -27.3}
{"reaction": "CC1(N)CC(NN)N1 + ClCl (chlorine) -> CC1(N)CC(Cl)(NN)N1 + Cl (hydrogen chloride)", "type": "chlorination of a saturated carbon", "heat_of_reaction_kcal_per_mol": -35.4}
{"reaction": "CC1(N)SCCC1Cl + O (water) -> CC1(N)SCCC1O + Cl (hydrogen chloride)", "type": "exchange of chlorine for hydroxyl", "heat_of_reaction_kcal_per_mol": 1.8}